Isomers of C9H15N3O, calculated (isolated molecules, 298.15 K, from a machine-learned potential, ±0.02 eV)

isomer: relative enthalpy (eV)
C#C[C@@H]1CCCCN(C(N)=O)CN1: 1.369
Cc1nncc([C@@H](C)CCCO)n1: 1.071
c1ncc(CCCN2CCOC2)[nH]1: 0.860
c1ncc(NC[C@@H]2CCCCN2)o1: 0.686
CCOc1nccnc1CCCN: 0.360
CN[C@@H]1CCC[C@]1(C#N)NC(C)=O: 0.000